## House of single atoms of H, O and S, H4S6O5, calculated

Start (Å):
S -2.60 -0.03 -0.04
O -1.33 0.11 0.01
S 1.03 0.13 -0.01
O 2.15 0.02 -0.07
H 2.61 0.90 0.01
S 2.55 1.96 0.03
O 2.56 3.19 -0.08
H 1.73 4.02 -0.03
S 0.95 4.91 0.05
O 0.08 5.75 -0.03
H -0.67 5.00 -0.01
S -1.60 4.33 0.07
O -2.44 3.49 -0.06
H -2.40 2.48 -0.12
S -2.57 1.15 0.02

Relaxed: H2S2O2, S2O and 2 HSO
Energy released: 1977 kcal/mol, ±2%

Relaxed positions (Å):
S -3.33 0.34 1.04
O -2.38 -0.53 0.35
S 0.42 -0.59 -1.22
O 1.87 -0.02 -1.65
H 1.96 0.90 -1.32
S 1.47 3.22 -1.09
O 2.45 3.91 0.03
H 2.21 4.85 0.10
S 0.98 6.70 0.64
O -0.35 5.95 1.18
H -0.31 5.01 0.94
S -0.35 3.04 -0.32
O -0.36 1.78 0.73
H -0.31 0.96 0.20
S -3.91 1.88 0.14